**Enthalpies of isomers, calculated (isolated molecules, 298.15 K)**

**C9H6N6OS (±0.03 eV)**

isomer	enthalpy above the lowest of these (eV)
O=C(Nc1ncsn1)c1ccc2nn[nH]c2c1	0.000
c1nnc2cc(COc3nnsn3)ccc2n1	1.767
N#CN(Cc1cncnc1C=O)c1csnn1	1.830

**C8H13NO2 (±0.009 eV)**

isomer	enthalpy above the lowest of these (eV)
N/C(O)=C/C(=O)CC1CCC1	0.000
N/C(O)=C\C(=O)CC1CCC1	0.270

**C10H10O4S (±0.03 eV)**

isomer	enthalpy above the lowest of these (eV)
O=C(O)CC(=O)CCC(=O)c1cccs1	0.000
O=C(O)CCOC(=O)/C=C/c1cccs1	0.165
O=C(O)CCC(=O)C(=O)Cc1cccs1	0.287
O=C(O)CSC(=O)COc1ccccc1	0.297
CC(=O)OCOC(=O)/C=C/c1cccs1	0.466
CC(=O)O/C=C/C(=O)OCc1cccs1	0.715
COC(=O)/C(O)=C/C(=O)Cc1cccs1	0.794
COC(=O)CC(=O)C(=O)Cc1cccs1	0.819
O=C(O)CC(=O)/C=C/[C@@H](O)c1cccs1	0.840
CS(=O)(=O)C(=O)CC(=O)c1ccccc1	1.150
C[S@@](=O)C(=O)CC(=O)Oc1ccccc1	1.241
O=C(Cc1cccs1)OC(=O)C[C@@H]1CO1	1.478